Calculated reaction enthalpies from bond strengths (gas phase, 298.15 K, bond dissociation enthalpies in kJ/mol, ±2 kJ/mol)

CN(C)c1cc(F)cc(C=O)n1 + Br (hydrogen bromide) -> O=CBr + CN(C)c1cc(F)ccn1: ΔH 25.7 kJ/mol
  broken: C-C in CN(C)c1cc(F)cc(C=O)n1 391.7, Br-H in Br (hydrogen bromide) 364.7
  formed: C-Br in O=CBr 283.1, C-H in CN(C)c1cc(F)ccn1 447.6

CN(C)c1cc(O)cc(C(F)(F)F)n1 + CCl (chloromethane) -> CC(F)(F)F + CN(C)c1cc(O)cc(Cl)n1: ΔH -30.9 kJ/mol
  broken: C-C in CN(C)c1cc(O)cc(C(F)(F)F)n1 438.9, C-Cl in CCl (chloromethane) 349.7
  formed: C-C in CC(F)(F)F 430.4, C-Cl in CN(C)c1cc(O)cc(Cl)n1 389.1